# Calculated reaction enthalpies from bond strengths (isolated molecules, 298.15 K, bond dissociation enthalpies in kJ/mol, ±2 kJ/mol)

NCCC=CCC1CC1 + F → FC1CC1 + CC=CCCN: ΔH 55 kJ/mol
  broken: C-C in NCCC=CCC1CC1 351, F-H in F 570
  formed: C-F in FC1CC1 501, C-H in CC=CCCN 365